Conformers (calculated, gas phase, atoms numbered as in the SMILES, hydrogens last, ±0.4 kJ/mol)

COC(=O)[C@@H]1CCC[C@H](CO)O1

conformer  shape                                                                                                                 energy above the lowest (kJ/mol)
1          C1-O2-C3-O4 0°; O2-C3-C5-C6 -65°; C8-C9-C10-O11 -179°; C9-C10-O11-H26 53°; C3 on C5 equatorial; C10 on C9 equatorial  0.00
2          C1-O2-C3-O4 1°; O2-C3-C5-C6 162°; C8-C9-C10-O11 -180°; C9-C10-O11-H26 50°; C3 on C5 equatorial; C10 on C9 equatorial  0.47
3          C1-O2-C3-O4 1°; O2-C3-C5-C6 159°; C8-C9-C10-O11 -62°; C9-C10-O11-H26 -54°; C3 on C5 equatorial; C10 on C9 equatorial  4.15
4          C1-O2-C3-O4 -1°; O2-C3-C5-C6 -73°; C8-C9-C10-O11 61°; C9-C10-O11-H26 177°; C3 on C5 equatorial; C10 on C9 equatorial  11.14
5          C1-O2-C3-O4 -1°; O2-C3-C5-C6 96°; C8-C9-C10-O11 63°; C9-C10-O11-H26 75°; C3 on C5 equatorial; C10 on C9 equatorial    12.02

NCCC(=S)OCCc1ccccc1

conformer  shape                                                                                       energy above the lowest (kJ/mol)
1          H15-N1-C2-C3 -66°; N1-C2-C3-C4 58°; C2-C3-C4-S5 78°; C3-C4-O6-C7 171°; C4-O6-C7-C8 -167°    0.00
2          H15-N1-C2-C3 -60°; N1-C2-C3-C4 65°; C2-C3-C4-S5 -101°; C3-C4-O6-C7 -174°; C4-O6-C7-C8 170°  2.43
3          H15-N1-C2-C3 67°; N1-C2-C3-C4 59°; C2-C3-C4-S5 70°; C3-C4-O6-C7 176°; C4-O6-C7-C8 -176°     7.36
4          H15-N1-C2-C3 67°; N1-C2-C3-C4 178°; C2-C3-C4-S5 97°; C3-C4-O6-C7 178°; C4-O6-C7-C8 176°     8.05
5          H15-N1-C2-C3 69°; N1-C2-C3-C4 179°; C2-C3-C4-S5 106°; C3-C4-O6-C7 179°; C4-O6-C7-C8 -177°   8.57

Cc1ccc(/C=C\c2ccc(F)cc2)cc1

conformer  shape                               energy above the lowest (kJ/mol)
1          C4-C5-C6-C7 -40°; C6-C7-C8-C9 145°  0.00
2          C4-C5-C6-C7 40°; C6-C7-C8-C9 39°    0.03

CC[C@@H]1CO[C@@H](C(=O)OCCO)C1

conformer  shape                                                                                                                            energy above the lowest (kJ/mol)
1          C1-C2-C3-C4 -179°; O5-C6-C7-O8 23°; C6-C7-O9-C10 -179°; C7-O9-C10-C11 70°; O9-C10-C11-O12 -94°; hydrogen bond O12-H···O8 1.92 Å  0.00
2          C1-C2-C3-C4 -64°; O5-C6-C7-O8 -169°; C6-C7-O9-C10 -179°; C7-O9-C10-C11 174°; O9-C10-C11-O12 -62°                                 1.44
3          C1-C2-C3-C4 -178°; O5-C6-C7-O8 -168°; C6-C7-O9-C10 177°; C7-O9-C10-C11 179°; O9-C10-C11-O12 62°                                  2.25
4          C1-C2-C3-C4 -178°; O5-C6-C7-O8 25°; C6-C7-O9-C10 -174°; C7-O9-C10-C11 -89°; O9-C10-C11-O12 63°; hydrogen bond O12-H···O8 2.05 Å  2.59
5          C1-C2-C3-C4 -179°; O5-C6-C7-O8 148°; C6-C7-O9-C10 180°; C7-O9-C10-C11 -177°; O9-C10-C11-O12 61°                                  3.78

CC[C@@H]1CO[C@H](C(=O)OCCO)C1

conformer  shape                                                                                                                            energy above the lowest (kJ/mol)
1          C1-C2-C3-C4 180°; O5-C6-C7-O8 150°; C6-C7-O9-C10 179°; C7-O9-C10-C11 -171°; O9-C10-C11-O12 62°                                   0.00
2          C1-C2-C3-C4 -179°; O5-C6-C7-O8 148°; C6-C7-O9-C10 178°; C7-O9-C10-C11 76°; O9-C10-C11-O12 -89°; hydrogen bond O12-H···O8 1.91 Å  0.03
3          C1-C2-C3-C4 -64°; O5-C6-C7-O8 148°; C6-C7-O9-C10 179°; C7-O9-C10-C11 -172°; O9-C10-C11-O12 61°                                   0.26
4          C1-C2-C3-C4 -180°; O5-C6-C7-O8 152°; C6-C7-O9-C10 179°; C7-O9-C10-C11 84°; O9-C10-C11-O12 -78°; hydrogen bond O12-H···O8 1.92 Å  0.46
5          C1-C2-C3-C4 -65°; O5-C6-C7-O8 148°; C6-C7-O9-C10 -174°; C7-O9-C10-C11 -70°; O9-C10-C11-O12 96°; hydrogen bond O12-H···O8 1.93 Å  0.95

CC(=O)CCN=O

conformer  shape                                                 energy above the lowest (kJ/mol)
1          C1-C2-C4-C5 -151°; C2-C4-C5-N6 69°; C4-C5-N6-O7 -5°   0.00
2          C1-C2-C4-C5 180°; C2-C4-C5-N6 -179°; C4-C5-N6-O7 0°   5.29
3          C1-C2-C4-C5 176°; C2-C4-C5-N6 169°; C4-C5-N6-O7 118°  6.51
4          C1-C2-C4-C5 34°; C2-C4-C5-N6 64°; C4-C5-N6-O7 -6°     12.54
5          C1-C2-C4-C5 41°; C2-C4-C5-N6 57°; C4-C5-N6-O7 122°    14.99